**Bond lengths and angles, computed (gas phase, atoms numbered as in the SMILES, hydrogens last)**

OCCc1ccc(CO)cc1:

bond	length (Å)
O1-C2	1.416
C2-C3	1.527
C3-C4	1.503
C4:C5	1.398
C5:C6	1.387
C6:C7	1.397
C7-C8	1.505
C8-O9	1.420
C7:C10	1.390
C10:C11	1.394
C11:C4	1.393

angle	value (degrees)
O1-C2-C3	112.4
C2-C3-C4	111.4
C3-C4-C5	120.7
C3-C4-C11	121.0
C5-C4-C11	118.3
C4-C5-C6	121.0
C5-C6-C7	120.5
C6-C7-C8	120.2
C6-C7-C10	118.7
C8-C7-C10	121.1
C7-C8-O9	112.8
C7-C10-C11	120.7
C10-C11-C4	120.8

OCCc1ccc(Cc2ccccc2)cc1:

bond	length (Å)
O1-C2	1.415
C2-C3	1.526
C3-C4	1.503
C4:C5	1.394
C5:C6	1.391
C6:C7	1.393
C7-C8	1.510
C8-C9	1.509
C9:C10	1.396
C10:C11	1.388
C11:C12	1.393
C12:C13	1.388
C13:C14	1.393
C7:C15	1.395
C15:C16	1.389
C16:C4	1.397
C14:C9	1.392

angle	value (degrees)
O1-C2-C3	112.4
C2-C3-C4	111.3
C3-C4-C5	120.8
C3-C4-C16	121.0
C5-C4-C16	118.1
C4-C5-C6	120.9
C5-C6-C7	120.9
C6-C7-C8	121.2
C6-C7-C15	118.3
C8-C7-C15	120.5
C7-C8-C9	112.7
C8-C9-C10	120.2
C8-C9-C14	121.1
C10-C9-C14	118.7

OCCc1ccc(OC(F)(F)F)cc1:

bond	length (Å)
O1-C2	1.415
C2-C3	1.527
C3-C4	1.503
C4:C5	1.396
C5:C6	1.389
C6:C7	1.385
C7-O8	1.401
O8-C9	1.347
C9-F10	1.334
C9-F11	1.319
C9-F12	1.334
C7:C13	1.384
C13:C14	1.391
C14:C4	1.396

angle	value (degrees)
O1-C2-C3	112.5
C2-C3-C4	111.7
C3-C4-C5	120.7
C3-C4-C14	120.7
C5-C4-C14	118.5
C4-C5-C6	121.1
C5-C6-C7	118.8
C6-C7-O8	119.0
C6-C7-C13	121.7
O8-C7-C13	119.2
C7-O8-C9	115.8
O8-C9-F10	112.5
O8-C9-F11	107.8
O8-C9-F12	112.5